Bonds broken and formed (computed, isolated molecules, 298.15 K, bond dissociation enthalpies in kJ/mol, ±3 kJ/mol)

C=CC(CC)OC(C)=O + chloromethane, CCl → ethane, CC + C=CC(CCl)OC(C)=O
Broken: C-C in C=CC(CC)OC(C)=O 381.8, C-Cl in chloromethane, CCl 349.7
Formed: C-C in ethane, CC 376.5, C-Cl in C=CC(CCl)OC(C)=O 354.8
ΔH = 731.5 - 731.3 = 0.2 kJ/mol

C=CC(CCO)OC(=O)Cc1ccc(C#N)cc1 + hydrogen bromide, Br → C=CC(CCO)OC(=O)CBr + benzonitrile, N#Cc1ccccc1
Broken: C-C in C=CC(CCO)OC(=O)Cc1ccc(C#N)cc1 416.4, Br-H in hydrogen bromide, Br 364.7
Formed: C-Br in C=CC(CCO)OC(=O)CBr 260.7, C-H in benzonitrile, N#Cc1ccccc1 473.4
ΔH = 781.1 - 734.1 = 47.0 kJ/mol